## Reaction enthalpies from bond strengths (calculated, gas phase, 298.15 K, bond dissociation enthalpies in kJ/mol, from a machine-learned potential, ±3 kJ/mol)

O=C(O)c1ccc2c(C(=O)O)c[nH]c2c1 + C (methane) -> CO (methanol) + O=Cc1ccc2c(C(=O)O)c[nH]c2c1; broken O-C in O=C(O)c1ccc2c(C(=O)O)c[nH]c2c1 457.9, C-H in C (methane) 438.0; formed O-C in CO (methanol) 384.1, C-H in O=Cc1ccc2c(C(=O)O)c[nH]c2c1 381.2; ΔH 895.9 - 765.3 = 130.6 kJ/mol

O=C(O)c1ccc2c(Cl)c[nH]c2c1 + ClCl (chlorine) -> O=C(O)c1cc2[nH]cc(Cl)c2cc1Cl + Cl (hydrogen chloride); broken C-H in O=C(O)c1ccc2c(Cl)c[nH]c2c1 478.5, Cl-Cl in ClCl (chlorine) 242.0; formed C-Cl in O=C(O)c1cc2[nH]cc(Cl)c2cc1Cl 384.1, H-Cl in Cl (hydrogen chloride) 431.1; ΔH 720.5 - 815.2 = -94.7 kJ/mol

O=Cc1c[nH]c2cc(Br)ccc12 + S (hydrogen sulfide) -> O=Cc1c[nH]c2cc(S)ccc12 + Br (hydrogen bromide); broken C-Br in O=Cc1c[nH]c2cc(Br)ccc12 343.8, S-H in S (hydrogen sulfide) 380.5; formed C-S in O=Cc1c[nH]c2cc(S)ccc12 366.9, Br-H in Br (hydrogen bromide) 364.7; ΔH 724.3 - 731.6 = -7.3 kJ/mol